## Calculated electron affinities of radicals (isolated molecules, 298.15 K, from a machine-learned potential, ±2 kJ/mol)

{"radical": "CC(=O)CC([NH])CCl", "anion": "CC(=O)CC([NH-])CCl", "electron_affinity_kj_per_mol": 164}
{"radical": "CC(=O)CC(N)[CH]C#N", "anion": "CC(=O)CC(N)[CH-]C#N", "electron_affinity_kj_per_mol": 167}
{"radical": "CC(=O)NCC([NH])CS", "anion": "CC(=O)NCC([NH-])CS", "electron_affinity_kj_per_mol": 171}
{"radical": "CC(=O)CC([NH])CC#N", "anion": "CC(=O)CC([NH-])CC#N", "electron_affinity_kj_per_mol": 175}
{"radical": "[CH2]C(=O)NCC(N)CS", "anion": "[CH2-]C(=O)NCC(N)CS", "electron_affinity_kj_per_mol": 192}
{"radical": "CC(=O)[CH]C(N)CCl", "anion": "CC(=O)[CH-]C(N)CCl", "electron_affinity_kj_per_mol": 217}
{"radical": "[CH2]C(=O)CC(N)CCl", "anion": "[CH2-]C(=O)CC(N)CCl", "electron_affinity_kj_per_mol": 223}
{"radical": "[CH2]C(=O)CC(N)CC#N", "anion": "[CH2-]C(=O)CC(N)CC#N", "electron_affinity_kj_per_mol": 230}
{"radical": "CC(=O)[CH]C(N)CC#N", "anion": "CC(=O)[CH-]C(N)CC#N", "electron_affinity_kj_per_mol": 235}
{"radical": "CC(=O)NCC(N)C[S]", "anion": "CC(=O)NCC(N)C[S-]", "electron_affinity_kj_per_mol": 253}
{"radical": "CC(=O)[N]CC(N)CS", "anion": "CC(=O)[N-]CC(N)CS", "electron_affinity_kj_per_mol": 299}